Vibrations (calculated, gas phase, harmonic):

CS(=O)(=O)CC(=O)[C@H](O)c1ccccc1, C10H12O4S

Vibrational wavenumbers, cm⁻¹: 29, 34, 68, 77, 119, 156, 196, 209, 217, 254, 276, 335, 360, 401, 409, 443, 465, 478, 508, 537, 598, 625, 638, 665, 710, 737, 766, 791, 828, 866, 875, 920, 945, 985, 994, 996, 1010, 1018, 1049, 1092, 1100, 1138, 1174, 1180, 1196, 1206, 1220, 1250, 1280, 1314, 1344, 1359, 1362, 1369, 1430, 1436, 1458, 1466, 1486, 1531, 1634, 1652, 1766, 3039, 3064, 3086, 3162, 3172, 3179, 3181, 3187, 3197, 3208, 3218, 3716
Zero-point energy: 132.1 kcal/mol
Entropy at 298.15 K (vibrations below 60 cm^-1 counted as 60): 498.7 J/(mol K)
Rotational constants (GHz): 1.335, 0.288, 0.270

CS[C@H](C[Si](C)(C)C)C(=O)O, C7H16O2SSi

Vibrational wavenumbers, cm⁻¹: 45, 61, 80, 94, 110, 153, 157, 164, 172, 175, 185, 194, 208, 210, 230, 266, 303, 328, 494, 577, 602, 635, 650, 677, 692, 702, 705, 724, 738, 773, 792, 831, 862, 878, 882, 928, 986, 991, 1066, 1133, 1173, 1226, 1268, 1284, 1287, 1294, 1318, 1359, 1407, 1457, 1458, 1462, 1463, 1470, 1473, 1477, 1480, 1499, 1801, 3015, 3025, 3026, 3026, 3052, 3074, 3092, 3103, 3107, 3108, 3110, 3113, 3123, 3145, 3151, 3767
Zero-point energy: 138.9 kcal/mol
Entropy at 298.15 K (vibrations below 60 cm^-1 counted as 60): 527.4 J/(mol K)
Rotational constants (GHz): 1.190, 0.515, 0.462

C=C(C)CBc1ccc(F)cc1, C10H12BF

Vibrational wavenumbers, cm⁻¹: 35, 47, 59, 98, 158, 207, 217, 310, 329, 406, 418, 420, 425, 484, 505, 518, 641, 681, 721, 726, 803, 823, 837, 844, 862, 905, 913, 974, 986, 992, 995, 1030, 1034, 1064, 1096, 1126, 1140, 1178, 1192, 1270, 1289, 1306, 1324, 1328, 1411, 1427, 1448, 1478, 1488, 1501, 1546, 1625, 1643, 1686, 2585, 3029, 3062, 3092, 3118, 3127, 3142, 3184, 3186, 3214, 3214, 3232
Zero-point energy: 121.7 kcal/mol
Entropy at 298.15 K (vibrations below 60 cm^-1 counted as 60): 449.9 J/(mol K)
Rotational constants (GHz): 2.667, 0.396, 0.380